## Electron affinities of radicals, calculated (gas phase, 298.15 K, ±2 kJ/mol)

radical,anion,electron affinity (kJ/mol)
CC([NH])CCF,CC([NH-])CCF,99
COc1cnc([O])nc1C(F)F,COc1cnc([O-])nc1C(F)F,309
CCC[C](CC=O)S(C)=O,CCC[C-](CC=O)S(C)=O,168
CCCC([CH]C=O)S(C)=O,CCCC([CH-]C=O)S(C)=O,234
[CH2]S(=O)C(CC=O)CCC,[CH2-]S(=O)C(CC=O)CCC,192
[CH2]S(=O)(=O)CC(=O)OO,[CH2-]S(=O)(=O)CC(=O)OO,293
CS(=O)(=O)[CH]C(=O)OO,CS(=O)(=O)[CH-]C(=O)OO,356
CS(=O)(=O)CC(=O)O[O],CS(=O)(=O)CC(=O)O[O-],302
CC[N]c1cccc(O)c1,CC[N-]c1cccc(O)c1,169
CCNc1cccc([O])c1,CCNc1cccc([O-])c1,205
[CH2]S(=O)(=O)CC#CCCl,[CH2-]S(=O)(=O)CC#CCCl,247
CS(=O)(=O)[CH]C#CCCl,CS(=O)(=O)[CH-]C#CCCl,264
C=C(C)C=C[CH]C#N,C=C(C)C=C[CH-]C#N,180
[O]Nc1cc(F)c(B(O)OC(F)F)nc1C(F)(F)F,[O-]Nc1cc(F)c(B(O)OC(F)F)nc1C(F)(F)F,250
O[N]c1cc(F)c(B(O)OC(F)F)nc1C(F)(F)F,O[N-]c1cc(F)c(B(O)OC(F)F)nc1C(F)(F)F,291
[O]B(OC(F)F)c1nc(C(F)(F)F)c(NO)cc1F,[O-]B(OC(F)F)c1nc(C(F)(F)F)c(NO)cc1F,380
COC(=O)[C]1CCC(=O)CC1,COC(=O)[C-]1CCC(=O)CC1,179
COC(=O)C1C[CH]C(=O)CC1,COC(=O)C1C[CH-]C(=O)CC1,171
N#Cc1cccc(C(=O)[CH]C(=O)O)c1,N#Cc1cccc(C(=O)[CH-]C(=O)O)c1,364
N#Cc1cccc(C(=O)CC([O])=O)c1,N#Cc1cccc(C(=O)CC(=O)[O-])c1,407